# Isomers of C5H7BN2O3, calculated (isolated molecules, 298.15 K, ±0.02 eV)

isomer: ΔH relative to the lowest isomer listed (eV)
OCc1nccc(B(O)O)n1: 0.000
N#CC[C@H]1NC(=O)[C@H]1B(O)O: 0.236
N#CC/C=N/C(=O)CB(O)O: 0.440
OB(O)c1cc([C@H]2CO2)n[nH]1: 1.437
OB(O)c1cc([C@H]2CO2)[nH]n1: 1.445